**Electron affinities of radicals (calculated, isolated molecules, 298.15 K, from a machine-learned potential, ±0.5 kcal/mol)**

radical: anion; electron affinity (kcal/mol)
C=C(C=CC[NH])C(F)F: C=C(C=CC[NH-])C(F)F; 29.1
CC([CH]C=O)CCl: CC([CH-]C=O)CCl; 51.0
[NH]C(O)C(=O)NCO: [NH-]C(O)C(=O)NCO; 47.2
N[C](O)C(=O)NCO: N[C-](O)C(=O)NCO; 26.4
NC([O])C(=O)NCO: NC([O-])C(=O)NCO; 71.3
NC(O)C(=O)[N]CO: NC(O)C(=O)[N-]CO; 79.9
NC(O)C(=O)NC[O]: NC(O)C(=O)NC[O-]; 60.7
COc1csc([S])n1: COc1csc([S-])n1; 59.8
O=C([CH]C1CC1)OCO: O=C([CH-]C1CC1)OCO; 42.7
[NH]S(=O)(=O)C1CSCO1: [NH-]S(=O)(=O)C1CSCO1; 84.8
NS(=O)(=O)[C]1CSCO1: NS(=O)(=O)[C-]1CSCO1; 48.6
CCCC=C[CH]C(=O)O: CCCC=C[CH-]C(=O)O; 42.1
CCCC=CCC([O])=O: CCCC=CCC(=O)[O-]; 79.4
[O]CC1CS1: [O-]CC1CS1; 51.7
[O]C(=O)COB(O)O: O=C([O-])COB(O)O; 96.3
O=C(O)[CH]OB(O)O: O=C(O)[CH-]OB(O)O; 47.5
[O]B(O)OCC(=O)O: O=C(O)COB([O-])O; 91.7